# Computed bond strengths (gas phase, 298.15 K, some bonds left out, ±2 kJ/mol)

## O=C(CC1CC1)Oc1ccccc1

bond: radicals formed | bond dissociation enthalpy (kJ/mol)
C-H: O=C(CC1CC1)Oc1[c]cccc1 + hydrogen atom, [H] | 475.5
C-H: O=C(CC1CC1)Oc1cc[c]cc1 + hydrogen atom, [H] | 474.2
C-H: O=C(CC1CC1)Oc1c[c]ccc1 + hydrogen atom, [H] | 472.9
C-H: O=C(CC1[CH]C1)Oc1ccccc1 + hydrogen atom, [H] | 455.5
C-H: O=C(C[C]1CC1)Oc1ccccc1 + hydrogen atom, [H] | 446.5
C-O: [O]C(=O)CC1CC1 + phenyl radical, [c]1ccccc1 | 418.9
C-C: [CH2]C(=O)Oc1ccccc1 + [CH]1CC1 | 396.7
C-H: O=C([CH]C1CC1)Oc1ccccc1 + hydrogen atom, [H] | 377.6
C-O: O=[C]CC1CC1 + phenoxy radical, [O]c1ccccc1 | 318.9

## COc1ccc(CCCC(N)=O)cc1

C-H: COc1[c]cc(CCCC(N)=O)cc1 + hydrogen atom, [H] | 473.8
C-H: COc1c[c]c(CCCC(N)=O)cc1 + hydrogen atom, [H] | 469.3
N-H: COc1ccc(CCCC([NH])=O)cc1 + hydrogen atom, [H] | 467.6
C-C: COc1cc[c]cc1 + [CH2]CCC(N)=O | 438.2
C-O: methoxy radical, C[O] + NC(=O)CCCc1cc[c]cc1 | 425.0
C-N: COc1ccc(CCC[C]=O)cc1 + amino radical, [NH2] | 413.3
C-H: COc1ccc(C[CH]CC(N)=O)cc1 + hydrogen atom, [H] | 413.1
C-H: [CH2]Oc1ccc(CCCC(N)=O)cc1 + hydrogen atom, [H] | 407.3
C-H: COc1ccc(CC[CH]C(N)=O)cc1 + hydrogen atom, [H] | 396.9
C-C: [CH2]CCc1ccc(OC)cc1 + N[C]=O | 370.4
C-H: COc1ccc([CH]CCC(N)=O)cc1 + hydrogen atom, [H] | 370.4
C-C: [CH2]Cc1ccc(OC)cc1 + [CH2]C(N)=O | 367.6
C-C: [CH2]c1ccc(OC)cc1 + [CH2]CC(N)=O | 326.8
C-O: methyl radical, [CH3] + NC(=O)CCCc1ccc([O])cc1 | 265.5

## C#CCC(=O)OCN(C)C

C-H: [C]#CCC(=O)OCN(C)C + hydrogen atom, [H] | 559.0
C-C: [C]#C + [CH2]C(=O)OCN(C)C | 496.3
C-O: C#CC[C]=O + CN(C)C[O] | 416.7
C-H: C#CCC(=O)O[CH]N(C)C + hydrogen atom, [H] | 402.0
C-H: C#CCC(=O)OCN([CH2])C + hydrogen atom, [H] | 401.2
C-O: C#CCC([O])=O + [CH2]N(C)C | 358.7
C-H: C#C[CH]C(=O)OCN(C)C + hydrogen atom, [H] | 357.6
C-N: C#CCC(=O)O[CH2] + C[N]C | 351.0
C-N: C#CCC(=O)OC[N]C + methyl radical, [CH3] | 341.0
C-C: C#C[CH2] + CN(C)CO[C]=O | 324.9